A relaxed molecule, calculated positions (Å). Atoms in no particular order

23
C7H12O3Si
C -0.09 -0.76 0.30
H -0.75 -3.37 0.34
O 2.10 -0.69 -1.90
H -0.81 -3.64 -1.49
H -0.95 -0.24 -2.33
O -0.93 0.38 0.14
C -0.66 -2.96 -0.66
C -0.81 1.35 1.08
H 0.67 0.53 2.32
H -0.55 -1.82 -2.99
C -0.26 -1.09 -2.23
H 1.31 3.49 3.32
H 0.95 -0.44 0.30
O 1.13 -0.01 -3.79
C 0.01 1.37 2.14
C -0.36 -1.68 -0.85
H -1.49 2.16 0.86
H 2.04 0.27 -3.95
H -0.34 2.42 4.66
H -0.31 -1.26 1.24
H -1.02 3.78 2.79
Si 0.00 2.82 3.28
C 1.12 -0.59 -2.58

Bonds of each atom but hydrogen, with their lengths:
C1: O6 1.43, H13 1.09, C16 1.50, H20 1.09
O3: C23 1.20
O6: C1 1.43, C8 1.36
C7: H2 1.08, H4 1.08, C16 1.33
C8: O6 1.36, C15 1.34, H17 1.08
C11: H5 1.10, H10 1.09, C16 1.50, C23 1.51
O14: H18 0.97, C23 1.34
C15: C8 1.34, H9 1.08, Si22 1.84
C16: C1 1.50, C7 1.33, C11 1.50
Si22: H12 1.47, C15 1.84, H19 1.48, H21 1.48
C23: O3 1.20, C11 1.51, O14 1.34

Double bonds: O3=C23, C7=C16, C8=C15

C8=C15 E: O6 and Si22 on opposite sides

SMILES: C=C(CO/C=C/[SiH3])CC(=O)O

Atoms in the order of the SMILES: C7, C16, C1, O6, C8, C15, Si22, C11, C23, O3, O14